Computed tautomers (isolated molecules, 298.15 K, machine-learned potential, ±1.9 kJ/mol):

tautomer A,tautomer B,ΔH (A to B) (kJ/mol),ΔG (A to B) (kJ/mol),B at equilibrium (%)
CON1CC(SC)CC1=O,CON1CC(SC)C=C1O,76.2,77.6,<1